Computed reaction enthalpies from bond strengths (gas phase, 298.15 K, bond dissociation enthalpies in kJ/mol, ±2 kJ/mol):

Nc1ccc(C2C=C2S)cc1 + hydrogen bromide (Br) → NBr + SC1=CC1c1ccccc1; broken N-C in Nc1ccc(C2C=C2S)cc1 434.7, Br-H in hydrogen bromide (Br) 364.7; formed N-Br in NBr 217.8, C-H in SC1=CC1c1ccccc1 472.5; ΔH 799.4 - 690.3 = 109.1 kJ/mol